## Isomers of C4H11NO2Si, computed (gas phase, 298.15 K, machine-learned potential, ±0.18 kcal/mol)

isomer	relative enthalpy (kcal/mol)
N[C@](O)([SiH3])C[C@@H]1CO1	0.0
N[C@](O)([SiH3])C[C@H]1CO1	0.5